Distorted molecules: calculated forces (kJ/mol/Å, ±0.9) and positions (Å); atoms in the order of the SMILES, hydrogens last

COC[C@@H](C=O)C[SiH3]

Energy above the relaxed shape: 350.2 kJ/mol

{"atoms": ["C", "O", "C", "C", "C", "O", "C", "Si", "H", "H", "H", "H", "H", "H", "H", "H", "H", "H", "H", "H"],
 "forces": [[381.0, -21.8, -445.1], [276.9, 285.3, 384.5], [-551.8, -523.2, -327.8], [-23.1, -103.3, 451.9], [378.5, 305.3, -383.3], [-161.8, -32.5, 95.3], [458.0, 986.7, -53.5], [-242.4, -377.3, 87.9], [40.1, 49.5, 56.6], [-228.3, -140.1, 282.8], [-73.5, 78.2, 9.0], [23.9, 69.2, 23.7], [196.1, 48.0, -74.4], [-176.2, -25.0, -137.7], [-86.1, -179.6, 137.7], [290.4, -415.5, -287.8], [-632.9, -257.6, 375.4], [64.6, -36.2, -100.8], [101.2, 86.2, -47.9], [-34.7, 203.5, -46.8]],
 "positions": [[-0.133, 2.358, 1.034], [0.172, 1.214, 0.086], [-0.938, 0.804, -0.387], [-0.609, -0.626, -1.146], [0.472, -0.426, -2.042], [1.534, -1.021, -2.214], [-0.268, -1.882, -0.146], [1.006, -1.183, 1.321], [-0.625, 3.064, 0.359], [-0.736, 2.07, 1.771], [0.897, 2.557, 1.361], [-1.395, 1.359, -1.222], [-1.863, 0.567, 0.327], [-1.473, -0.915, -1.636], [0.479, 0.597, -2.722], [0.243, -2.532, -0.636], [-1.008, -2.172, 0.344], [0.242, -0.451, 2.466], [2.302, -0.722, 1.042], [1.329, -2.725, 1.933]]}

CC(C)(C)[C@@H]1CC[C@@H](C(=O)O)C1

Energy above the relaxed shape: 1143.5 kJ/mol

{"atoms": ["C", "C", "C", "C", "C", "C", "C", "C", "C", "O", "O", "C", "H", "H", "H", "H", "H", "H", "H", "H", "H", "H", "H", "H", "H", "H", "H", "H", "H", "H"],
 "forces": [[781.0, -236.1, 935.3], [-735.1, 256.8, 359.3], [-1423.7, 89.7, 1017.2], [-610.6, -1788.8, -343.2], [530.0, 534.3, -552.6], [-146.7, -357.9, -32.0], [-218.0, 410.1, -92.2], [83.8, -318.9, 477.7], [-503.1, -845.1, -1163.9], [175.5, 569.5, 995.6], [404.4, 429.6, 195.4], [-162.2, 905.9, 28.4], [-98.6, 231.2, -212.2], [-4.4, -138.5, -100.6], [-486.0, -15.5, -558.5], [-208.3, 45.9, -146.1], [1633.8, -647.0, -628.6], [105.5, 181.1, -275.7], [363.8, 1554.1, 703.3], [206.7, -156.2, -19.1], [118.0, 184.6, -225.7], [12.6, -15.1, 123.6], [265.9, -16.1, 39.4], [-37.1, 33.1, 14.2], [5.4, -5.9, -18.2], [45.2, -19.5, -29.1], [55.4, 69.7, 15.3], [-159.4, -203.7, -237.0], [43.7, -767.1, -309.6], [-37.4, 35.9, 39.3]],
 "positions": [[-2.476, -0.353, 1.435], [-0.741, -0.987, 1.053], [-0.977, -2.259, 0.458], [0.007, -0.824, 2.302], [-0.368, 0.012, 0.229], [-0.92, 0.312, -1.182], [0.157, 1.07, -1.881], [1.551, 0.752, -1.575], [2.518, 1.961, -1.164], [2.612, 2.52, -0.231], [2.925, 2.289, -2.407], [1.285, -0.27, -0.146], [-2.542, -1.251, 2.282], [-2.38, 0.628, 2.028], [-3.107, -0.31, 0.741], [-1.638, -2.387, -0.313], [-0.241, -2.506, 0.16], [-1.345, -3.035, 1.409], [0.256, -0.118, 2.682], [0.926, -1.246, 2.089], [-0.472, -1.567, 3.204], [-0.369, 1.041, 0.583], [-2.061, 0.659, -1.278], [-0.925, -0.682, -1.696], [-0.04, 1.103, -2.949], [-0.062, 2.118, -1.558], [1.929, 0.035, -2.313], [3.546, 3.104, -2.031], [1.35, -1.112, -0.534], [2.096, -0.135, 0.562]]}

CC(=O)C/N=C/C=C/Cc1ccccc1

Energy above the relaxed shape: 732.6 kJ/mol

{"atoms": ["C", "C", "O", "C", "N", "C", "C", "C", "C", "C", "C", "C", "C", "C", "C", "H", "H", "H", "H", "H", "H", "H", "H", "H", "H", "H", "H", "H", "H", "H"],
 "forces": [[-387.3, -245.5, 189.5], [499.3, -303.0, 714.3], [-85.9, 440.3, -525.3], [-228.8, -221.0, -83.8], [-142.1, 702.4, 1039.4], [-50.9, -921.7, -1146.7], [33.3, 543.4, 591.9], [-145.9, -204.4, -125.7], [367.7, -633.9, 127.7], [-236.4, -347.4, -385.6], [-1075.7, 990.4, 166.2], [219.0, -362.4, 21.5], [58.0, 301.1, 208.2], [-1081.7, -193.5, -1028.9], [606.3, 31.9, 396.8], [-23.7, 195.4, -80.6], [-6.0, -48.5, 89.6], [172.5, -0.2, -243.7], [112.6, -26.5, -96.0], [68.6, 266.4, -31.6], [74.5, 82.5, -20.7], [-19.7, -162.0, -96.6], [28.2, -89.5, -75.8], [180.4, 440.9, 52.2], [-199.9, 220.9, -27.3], [858.6, -536.0, -11.9], [3.6, 20.8, -52.7], [4.9, 17.8, 73.6], [382.7, -105.1, 114.6], [13.9, 146.5, 247.5]],
 "positions": [[0.99, 1.323, 5.287], [-0.101, 0.109, 5.144], [-0.089, -0.803, 6.158], [-0.826, -0.034, 3.922], [-0.069, 0.483, 2.752], [-0.022, -0.196, 1.838], [0.562, 0.174, 0.463], [0.768, -0.513, -0.585], [1.306, -0.033, -1.856], [0.471, -0.185, -2.974], [0.652, -1.239, -4.009], [-0.377, -1.148, -5.034], [-1.541, -0.48, -5.002], [-1.592, 0.539, -3.859], [-0.772, 0.522, -2.94], [0.315, 2.114, 5.19], [1.385, 1.384, 6.274], [1.786, 1.245, 4.666], [-1.82, 0.487, 4.146], [-1.124, -1.225, 3.875], [-0.558, -1.221, 1.849], [0.871, 1.281, 0.633], [0.296, -1.471, -0.472], [1.646, 0.88, -1.737], [2.286, -0.82, -1.942], [1.45, -1.662, -3.937], [-0.279, -1.948, -5.76], [-2.217, -0.535, -5.863], [-2.77, 1.113, -3.997], [-0.894, 1.339, -2.336]]}